Conformers (computed, gas phase, atoms numbered as in the SMILES, hydrogens last, ±0.4 kJ/mol):

CC(C)(C)c1cccc(NC(=O)C[N+](=O)[O-])c1:

conformer: shape | relative energy (kJ/mol)
1: C1-C2-C5-C6 -1°; C8-C9-N10-C11 -179°; C9-N10-C11-O12 -2°; N10-C11-C13-N14 -36°; C11-C13-N14-O15 -115°; hydrogen bond N10-H···O16 2.00 Å | 0.00
2: C1-C2-C5-C6 -179°; C8-C9-N10-C11 179°; C9-N10-C11-O12 2°; N10-C11-C13-N14 36°; C11-C13-N14-O15 115°; hydrogen bond N10-H···O16 2.00 Å | 0.79
3: C1-C2-C5-C6 60°; C8-C9-N10-C11 -1°; C9-N10-C11-O12 3°; N10-C11-C13-N14 36°; C11-C13-N14-O15 115°; hydrogen bond N10-H···O16 2.00 Å | 0.93
4: C1-C2-C5-C6 61°; C8-C9-N10-C11 9°; C9-N10-C11-O12 2°; N10-C11-C13-N14 37°; C11-C13-N14-O15 115°; hydrogen bond N10-H···O16 2.01 Å | 1.33

NNCNc1c(C(N)(F)F)ccc(C(N)=O)c1Br:

1: H19-N1-N2-C3 -87°; N1-N2-C3-N4 58°; N2-C3-N4-C5 144°; C3-N4-C5-C6 112°; C5-C6-C7-N8 62°; hydrogen bond N4-H···N8 2.18 Å | 0.00
2: H19-N1-N2-C3 10°; N1-N2-C3-N4 -67°; N2-C3-N4-C5 71°; C3-N4-C5-C6 -113°; C5-C6-C7-N8 63° | 4.14
3: H19-N1-N2-C3 89°; N1-N2-C3-N4 -58°; N2-C3-N4-C5 -150°; C3-N4-C5-C6 88°; C5-C6-C7-N8 58° | 4.61
4: H19-N1-N2-C3 1°; N1-N2-C3-N4 -65°; N2-C3-N4-C5 74°; C3-N4-C5-C6 -115°; C5-C6-C7-N8 86° | 9.34
5: H19-N1-N2-C3 -87°; N1-N2-C3-N4 -177°; N2-C3-N4-C5 -153°; C3-N4-C5-C6 89°; C5-C6-C7-N8 58° | 11.84

O=[N+]([O-])C(F)(F)[C@@]1(S)CCN[C@@H]1Cl:

1: O1-N2-C4-F5 -160°; N2-C4-C7-S8 180°; C4-C7-S8-H14 -64° | 0.00
2: O1-N2-C4-F5 18°; N2-C4-C7-S8 -180°; C4-C7-S8-H14 -173° | 4.37
3: O1-N2-C4-F5 173°; N2-C4-C7-S8 -55°; C4-C7-S8-H14 -67° | 11.13
4: O1-N2-C4-F5 -171°; N2-C4-C7-S8 64°; C4-C7-S8-H14 -160° | 12.42
5: O1-N2-C4-F5 -152°; N2-C4-C7-S8 173°; C4-C7-S8-H14 -71° | 15.10

O=[N+]([O-])C(F)(F)[C@@]1(S)CCN[C@H]1Cl:

1: O1-N2-C4-F5 -2°; N2-C4-C7-S8 -47°; C4-C7-S8-H14 -55° | 0.00
2: O1-N2-C4-F5 102°; N2-C4-C7-S8 77°; C4-C7-S8-H14 -61° | 3.66
3: O1-N2-C4-F5 175°; N2-C4-C7-S8 -46°; C4-C7-S8-H14 -61° | 7.20
4: O1-N2-C4-F5 93°; N2-C4-C7-S8 83°; C4-C7-S8-H14 -65° | 8.41
5: O1-N2-C4-F5 3°; N2-C4-C7-S8 -173°; C4-C7-S8-H14 48° | 9.94

CC(C)(C)c1cc(OC(F)(F)F)ccc1C(=O)O:

1: C1-C2-C5-C6 14°; C6-C7-O8-C9 93°; C7-O8-C9-F10 61°; C14-C15-C16-O17 125°; C15-C16-O18-H31 176° | 0.00
2: C1-C2-C5-C6 -15°; C6-C7-O8-C9 180°; C7-O8-C9-F10 60°; C14-C15-C16-O17 -129°; C15-C16-O18-H31 -176° | 0.12
3: C1-C2-C5-C6 -134°; C6-C7-O8-C9 0°; C7-O8-C9-F10 61°; C14-C15-C16-O17 -128°; C15-C16-O18-H31 -176° | 0.75
4: C1-C2-C5-C6 140°; C6-C7-O8-C9 -97°; C7-O8-C9-F10 178°; C14-C15-C16-O17 -56°; C15-C16-O18-H31 -176° | 4.81
5: C1-C2-C5-C6 20°; C6-C7-O8-C9 178°; C7-O8-C9-F10 62°; C14-C15-C16-O17 -54°; C15-C16-O18-H31 -177° | 5.28

O/C=C/C=C/Cc1ccccc1:

1: H13-O1-C2-C3 0°; C2-C3-C4-C5 -180°; C4-C5-C6-C7 0°; C5-C6-C7-C8 89° | 0.00
2: H13-O1-C2-C3 0°; C2-C3-C4-C5 180°; C4-C5-C6-C7 -119°; C5-C6-C7-C8 50° | 0.37
3: H13-O1-C2-C3 0°; C2-C3-C4-C5 179°; C4-C5-C6-C7 116°; C5-C6-C7-C8 121° | 0.46
4: H13-O1-C2-C3 -180°; C2-C3-C4-C5 180°; C4-C5-C6-C7 0°; C5-C6-C7-C8 -89° | 4.14
5: H13-O1-C2-C3 -179°; C2-C3-C4-C5 179°; C4-C5-C6-C7 117°; C5-C6-C7-C8 -53° | 4.84